**Computed deprotonation enthalpies (gas phase, 298.15 K, from a machine-learned potential, ±0.03 eV)**

**C[Si](C)(CC(=O)Nc1ccccc1)c1ccc(OC#N)cc1**

ion formed,atom,deprotonation enthalpy (eV)
C[Si](C)(CC(=O)[N-]c1ccccc1)c1ccc(OC#N)cc1,N,14.810
C[Si](C)([CH-]C(=O)Nc1ccccc1)c1ccc(OC#N)cc1,C,15.146

**C[Si](C)(CC(Br)CO)CP(CC(F)(F)F)c1cnnc(N)c1**

ion formed,atom,deprotonation enthalpy (eV)
C[Si](C)(CC(Br)CO)CP(CC(F)(F)F)c1cnnc([NH-])c1,N,14.912
C[Si](C)(CC(Br)C[O-])CP(CC(F)(F)F)c1cnnc(N)c1,O,14.998

**C[Si](C)(CC(N)=O)NCc1nn[nH]n1**

ion formed,atom,deprotonation enthalpy (eV)
C[Si](C)(CC(N)=O)NCc1nn[n-]n1,N,13.750
C[Si](C)(CC(N)=O)[N-]Cc1nn[nH]n1,N,15.575
C[Si](C)(CC([NH-])=O)NCc1nn[nH]n1,N,15.602
C[Si](C)([CH-]C(N)=O)NCc1nn[nH]n1,C,15.695

**C[Si](C)(CC=NO)c1ncncn1**

ion formed,atom,deprotonation enthalpy (eV)
C[Si](C)(CC=N[O-])c1ncncn1,O,15.570